# Reaction energies (calculated, isolated molecules, 298.15 K, from a machine-learned potential, ±3 kJ/mol)

reaction: type, ΔH (kJ/mol), Gibbs energy of reaction (kJ/mol)
propyne (C#CC) + CNc1cccc(C(C)C)c1 ⇌ C#CCNc1cccc(C(C)C)c1 + methane (C): reverse of the exchange of groups with methane, -5, 1
C=CCNc1cccc(C(C)C)c1 ⇌ C#CCNc1cccc(C(C)C)c1 + hydrogen ([H][H]): reverse of the hydrogenation of the C#C bond to C=C, 177, 140
CBC1CCC1 + Cc1ccc([N+](=O)[O-])cc1 ⇌ O=[N+]([O-])c1ccc(CBC2CCC2)cc1 + methane (C): reverse of the exchange of groups with methane, -13, 3
O=[N+]([O-])c1ccc(CBC2CCC2)cc1[N+](=O)[O-] + water (O) ⇌ O=[N+]([O-])c1ccc(CBC2CCC2)cc1 + nitric acid (O[N+](=O)[O-]): reverse of the nitration of the aromatic ring with nitric acid, 82, 75